**Computed reaction energies (gas phase, 298.15 K, machine-learned potential, ±3 kJ/mol)**

reaction: type, heat of reaction (kJ/mol), ΔG (kJ/mol)
NC1CCN(CO)CC1 → NC1CCN(C=O)CC1 + [H][H] (hydrogen): loss of hydrogen from the alcohol, 5, -31
NC1CCN(CO)CC1 + ClCl (chlorine) → NC1CCN(CO)C(Cl)C1 + Cl (hydrogen chloride): chlorination of a saturated carbon, -131, -129
NC1CCN(CO)CC1 + ClCl (chlorine) → NC1CCN(CO)CC1Cl + Cl (hydrogen chloride): chlorination of a saturated carbon, -135, -133
C#CC(NC(N)=O)C(=O)O + O (water) → C#CC(N)C(=O)O + NC(=O)O: hydrolysis of the C(=O)-N bond, 11, 4
C#CC(NC(N)=O)C(=O)O + C (methane) → C#CCNC(N)=O + CC(=O)O (acetic acid): exchange of groups with methane, 4, -9
C#CC(NC(N)=O)C(=O)O + CO (methanol) → C#CC(NC(N)=O)C(=O)OC + O (water): esterification with methanol, -20, -16
C#CC(NC(N)=O)C(=O)O → C#CCNC(N)=O + O=C=O (carbon dioxide): loss of carbon dioxide, -34, -80
NC=CC=CC=O + C#N (hydrogen cyanide) → N#CC(O)C=CC=CN: addition of hydrogen cyanide to the carbonyl group, -33, 11
NC=CC=CC=O + C=CC=C (1,3-butadiene) → NC=CC1CC=CCC1C=O: Diels-Alder reaction with 1,3-butadiene, -126, -64
NC=CC=CC=O + Br (hydrogen bromide) → NC=CC(Br)CC=O: addition of hydrogen bromide to the C=C bond, -28, 15
NC=CC=CC=O + C=C (ethylene) → NC1C=CC(C=O)CC1: Diels-Alder reaction with ethylene, -121, -62